Relaxed molecules: computed positions (Å); atoms in no particular order

atom	x (Å)	y (Å)	z (Å)
C1	0.526	0.262	-0.985
O2	0.908	1.857	1.569
N3	0.274	0.824	1.434
H4	-1.044	1.593	0.029
C5	-0.471	0.673	0.108
N6	-1.156	-0.575	-0.041
H7	-1.452	-1.014	0.820
O8	0.195	-0.076	2.253
H9	0.241	0.662	-1.953
H10	0.661	-1.750	-0.089
H11	-0.260	-1.758	-1.618
C12	0.006	-1.171	-0.743
H13	1.570	0.474	-0.783

SMILES: O=[N+]([O-])[C@H]1CCN1

atom	x (Å)	y (Å)	z (Å)
H1	3.451	1.462	-1.562
H2	-1.657	-1.987	0.772
H3	-1.384	-0.314	-1.835
C4	1.831	0.495	-0.530
H5	-0.248	3.605	-1.490
H6	-3.367	-2.446	-0.858
C7	-0.251	1.693	-0.496
C8	-0.149	-0.538	0.613
H9	2.423	-0.366	-0.255
H10	-3.356	-1.598	-2.502
C11	-2.910	-1.728	-1.527
O12	-1.119	-2.581	2.709
O13	1.475	-0.315	2.306
C14	1.655	2.628	-1.603
C15	0.490	0.565	-0.148
H16	-1.285	1.767	-0.190
C17	-1.225	-1.221	0.145
O18	0.635	-2.044	3.964
C19	0.461	-0.867	1.908
H20	1.361	-1.405	3.847
C21	2.416	1.518	-1.261
C22	-0.123	-1.934	2.878
C23	0.324	2.729	-1.225
C24	-1.830	-1.027	-1.155
Cl25	2.382	3.910	-2.509

SMILES: C=C/C=C(/C(=O)C(=O)O)c1ccc(Cl)cc1